Calculated positions (Å), a relaxed molecule. Atoms in the order of the SMILES, hydrogens last

## O=C(O)/C=C/C=N\F

Bonds of each atom but hydrogen, with their lengths:
O1: C2 1.203
C2: O1 1.203, O3 1.347, C4 1.480
O3: C2 1.347, H9 0.965
C4: C2 1.480, C5 1.339, H10 1.081
C5: C4 1.339, C6 1.451, H11 1.079
C6: C5 1.451, N7 1.280, H12 1.083
N7: C6 1.280, F8 1.405
F8: N7 1.405

atom x y z
O1 0.053 -0.432 2.376
C2 -0.840 -0.317 1.578
O3 -2.143 -0.422 1.903
C4 -0.671 -0.046 0.133
C5 0.556 0.090 -0.386
C6 0.736 0.355 -1.801
N7 1.835 0.509 -2.438
F8 2.917 0.385 -1.551
H9 -2.174 -0.597 2.852
H10 -1.565 0.034 -0.469
H11 1.425 0.001 0.248
H12 -0.129 0.443 -2.447